## Bonds broken and formed (calculated, isolated molecules, 298.15 K, bond dissociation enthalpies in kJ/mol, machine-learned potential, ±2 kJ/mol)

CS(=O)(=O)CC(=O)CC(=O)OO + OO → CS(=O)(=O)CC(=O)O + O=C(CO)OO
Broken: C-C in CS(=O)(=O)CC(=O)CC(=O)OO 338.6, O-O in OO 209.5
Formed: C-O in CS(=O)(=O)CC(=O)O 461.1, C-O in O=C(CO)OO 371.6
ΔH = 548.1 - 832.7 = -284.6 kJ/mol

CS(=O)(=O)CC(=O)CC(F)(F)F + O → CS(=O)(=O)CC(=O)O + CC(F)(F)F
Broken: C-C in CS(=O)(=O)CC(=O)CC(F)(F)F 360.4, O-H in O 496.4
Formed: C-O in CS(=O)(=O)CC(=O)O 461.1, C-H in CC(F)(F)F 444.0
ΔH = 856.8 - 905.1 = -48.3 kJ/mol